Isomers, computed (isolated molecules, 298.15 K, ±1 kJ/mol):

**C13H18O2**

isomer: ΔH relative to the lowest isomer listed (kJ/mol)
CC(C)(C)[C@@H]1CC[C@@H](c2ccco2)C1=O: 0
CC(C)(C)[C@@H]1CC[C@H](c2ccco2)C1=O: 1

**C10H14O4**

O=C(O)CC(=O)/C=C/[C@@H](O)C1CCC1: 0
O=C(O)CC(=O)/C=C\[C@@H](O)C1CCC1: 9

**C6H13FN2**

NN[C@@H]1CCC[C@@H](F)C1: 0
CN(C)N1CC[C@@H](F)C1: 85
CN(C)[C@@H]1CCN(F)C1: 171